Conformers, calculated (isolated molecules, atoms numbered as in the SMILES, hydrogens last, machine-learned potential, ±0.4 kJ/mol)

Cc1ccc([C@@H](O)[C@H](O)C[C@@H]2CO2)cc1:

conformer  shape                                                                                                                                                          ΔE (kJ/mol)
1          C4-C5-C6-O7 134°; C5-C6-O7-H22 163°; C5-C6-C8-O9 -172°; C6-C8-O9-H24 -88°; C6-C8-C10-C11 57°; hydrogen bond O7-H···O9 2.14 Å; hydrogen bond O9-H···O13 1.97 Å  0.0
2          C4-C5-C6-O7 -47°; C5-C6-O7-H22 -56°; C5-C6-C8-O9 -178°; C6-C8-O9-H24 49°; C6-C8-C10-C11 -177°; hydrogen bond O9-H···O7 2.18 Å                                  2.4
3          C4-C5-C6-O7 134°; C5-C6-O7-H22 -57°; C5-C6-C8-O9 -178°; C6-C8-O9-H24 49°; C6-C8-C10-C11 -177°; hydrogen bond O9-H···O7 2.18 Å                                  2.6
4          C4-C5-C6-O7 -14°; C5-C6-O7-H22 84°; C5-C6-C8-O9 -68°; C6-C8-O9-H24 67°; C6-C8-C10-C11 -175°; hydrogen bond O7-H···O9 2.24 Å                                    5.0
5          C4-C5-C6-O7 141°; C5-C6-O7-H22 -62°; C5-C6-C8-O9 -176°; C6-C8-O9-H24 46°; C6-C8-C10-C11 62°; hydrogen bond O9-H···O7 2.15 Å                                    5.6

Cc1ccc([C@@H](O)[C@H](O)C[C@H]2CO2)cc1:

conformer  shape                                                                                                                                                             ΔE (kJ/mol)
1          C4-C5-C6-O7 139°; C5-C6-O7-H22 165°; C5-C6-C8-O9 -173°; C6-C8-O9-H24 -163°; C6-C8-C10-C11 -173°; hydrogen bond O7-H···O9 2.10 Å; hydrogen bond O9-H···O13 1.99 Å  0.0
2          C4-C5-C6-O7 -45°; C5-C6-O7-H22 -58°; C5-C6-C8-O9 -177°; C6-C8-O9-H24 47°; C6-C8-C10-C11 -178°; hydrogen bond O9-H···O7 2.16 Å                                     5.3
3          C4-C5-C6-O7 167°; C5-C6-O7-H22 -159°; C5-C6-C8-O9 -76°; C6-C8-O9-H24 -28°; C6-C8-C10-C11 65°; hydrogen bond O7-H···O13 1.92 Å; hydrogen bond O9-H···O7 2.08 Å     5.4
4          C4-C5-C6-O7 -17°; C5-C6-O7-H22 84°; C5-C6-C8-O9 -67°; C6-C8-O9-H24 65°; C6-C8-C10-C11 -60°; hydrogen bond O7-H···O9 2.24 Å                                        8.4
5          C4-C5-C6-O7 132°; C5-C6-O7-H22 -58°; C5-C6-C8-O9 -179°; C6-C8-O9-H24 47°; C6-C8-C10-C11 59°; hydrogen bond O9-H···O7 2.18 Å                                       9.3

C[C@@H]([C@@H]1CCNC[C@H]1S(C)(=O)=O)n1nnc(Cl)c1C#CCl:

conformer  shape                                                                                             ΔE (kJ/mol)
1          C1-C2-C3-C4 63°; C7-C8-S9-C10 -48°; C1-C2-N13-N14 -28°; C2 on C3 equatorial; S9 on C8 equatorial  0.0
2          C1-C2-C3-C4 -61°; C7-C8-S9-C10 -164°; C1-C2-N13-N14 -69°; C2 on C3 axial; S9 on C8 axial          0.3
3          C1-C2-C3-C4 -55°; C7-C8-S9-C10 -165°; C1-C2-N13-N14 -58°                                          7.0
4          C1-C2-C3-C4 -49°; C7-C8-S9-C10 -165°; C1-C2-N13-N14 123°                                          11.4
5          C1-C2-C3-C4 -52°; C7-C8-S9-C10 -79°; C1-C2-N13-N14 130°                                           14.4

C[C@@H]([C@H]1CCNC[C@@H]1S(C)(=O)=O)n1nnc(Cl)c1C#CCl:

conformer  shape                                                                                                                    ΔE (kJ/mol)
1          C1-C2-C3-C4 75°; C7-C8-S9-C10 131°; C1-C2-N13-N14 142°; C2 on C3 equatorial; S9 on C8 equatorial                         0.0
2          C1-C2-C3-C4 82°; C7-C8-S9-C10 56°; C1-C2-N13-N14 -36°; C2 on C3 equatorial; S9 on C8 equatorial                          0.2
3          C1-C2-C3-C4 176°; C7-C8-S9-C10 73°; C1-C2-N13-N14 118°; C2 on C3 axial; S9 on C8 axial; hydrogen bond N6-H···O11 2.29 Å  1.3
4          C1-C2-C3-C4 179°; C7-C8-S9-C10 -67°; C1-C2-N13-N14 118°; C2 on C3 axial; S9 on C8 axial                                  1.4
5          C1-C2-C3-C4 76°; C7-C8-S9-C10 132°; C1-C2-N13-N14 145°; C2 on C3 equatorial; S9 on C8 equatorial                         3.1

C[C@@H]([C@H]1CCNC[C@H]1S(C)(=O)=O)n1nnc(Cl)c1C#CCl:

conformer  shape                                                                                                                           ΔE (kJ/mol)
1          C1-C2-C3-C4 178°; C7-C8-S9-C10 -69°; C1-C2-N13-N14 -59°; C2 on C3 equatorial; S9 on C8 axial; hydrogen bond N6-H···O12 2.24 Å   0.0
2          C1-C2-C3-C4 -179°; C7-C8-S9-C10 -71°; C1-C2-N13-N14 121°; C2 on C3 equatorial; S9 on C8 axial; hydrogen bond N6-H···O12 2.24 Å  5.5
3          C1-C2-C3-C4 164°; C7-C8-S9-C10 -76°; C1-C2-N13-N14 119°; C2 on C3 axial; S9 on C8 equatorial                                    16.5
4          C1-C2-C3-C4 173°; C7-C8-S9-C10 53°; C1-C2-N13-N14 -60°; C2 on C3 equatorial; S9 on C8 axial                                     17.0
5          C1-C2-C3-C4 159°; C7-C8-S9-C10 -75°; C1-C2-N13-N14 -65°; C2 on C3 axial; S9 on C8 equatorial                                    18.0

C[C@@](NN)(Oc1ncns1)C(F)F:

conformer  shape                                                                                      ΔE (kJ/mol)
1          C1-C2-N3-N4 58°; C2-N3-N4-H18 95°; C1-C2-O5-C6 -159°; C2-O5-C6-N7 28°; C1-C2-C11-F12 60°   0.0
2          C1-C2-N3-N4 176°; C2-N3-N4-H18 -33°; C1-C2-O5-C6 -65°; C2-O5-C6-N7 -5°; C1-C2-C11-F12 67°  0.5
3          C1-C2-N3-N4 174°; C2-N3-N4-H18 85°; C1-C2-O5-C6 65°; C2-O5-C6-N7 3°; C1-C2-C11-F12 -164°   8.5
4          C1-C2-N3-N4 57°; C2-N3-N4-H18 87°; C1-C2-O5-C6 39°; C2-O5-C6-N7 -4°; C1-C2-C11-F12 174°    15.4